# Bond lengths and angles, calculated (gas phase, atoms numbered as in the SMILES, hydrogens last)

## CO[C@@H]1CN(C(C)C)[C@@H](C)S[C@@H]1[C@H](O)c1nc(NN)[nH]c1Cl

bond	length (Å)
C1-O2	1.411
O2-C3	1.422
C3-C4	1.531
C4-N5	1.457
N5-C6	1.474
C6-C7	1.521
C6-C8	1.529
N5-C9	1.471
C9-C10	1.521
C9-S11	1.826
S11-C12	1.809
C12-C13	1.532
C13-O14	1.406
C13-C15	1.501
C15:N16	1.393
N16:C17	1.306
C17-N18	1.390
N18-N19	1.419
C17:N20	1.357
N20:C21	1.389
C21-Cl22	1.703
C12-C3	1.526
C21:C15	1.359
C1-H23	1.092
C1-H24	1.086
C1-H25	1.094
C3-H26	1.098
C4-H27	1.097
C4-H28	1.089
C6-H29	1.090
C7-H30	1.088
C7-H31	1.090
C7-H32	1.090
C8-H33	1.090
C8-H34	1.090
C8-H35	1.090
C9-H36	1.099
C10-H37	1.089
C10-H38	1.090
C10-H39	1.088
C12-H40	1.090
C13-H41	1.091
O14-H42	0.965
N18-H43	1.009
N19-H44	1.017
N19-H45	1.011
N20-H46	1.004

angle	value (degrees)
C1-O2-C3	113.1
O2-C3-C4	110.3
O2-C3-C12	109.1
C4-C3-C12	110.8
C3-C4-N5	110.5
C4-N5-C6	112.9
C4-N5-C9	114.0
C6-N5-C9	111.3
N5-C6-C7	110.4
N5-C6-C8	114.2
C7-C6-C8	111.2
N5-C9-C10	110.5
N5-C9-S11	111.6
C10-C9-S11	110.3

## CO[C@@H]1CN(C(C)C)[C@@H](C)S[C@H]1[C@@H](O)c1nc(NN)[nH]c1Cl

bond	length (Å)
C1-O2	1.411
O2-C3	1.414
C3-C4	1.528
C4-N5	1.467
N5-C6	1.478
C6-C7	1.525
C6-C8	1.523
N5-C9	1.463
C9-C10	1.519
C9-S11	1.838
S11-C12	1.813
C12-C13	1.541
C13-O14	1.408
C13-C15	1.497
C15:N16	1.390
N16:C17	1.306
C17-N18	1.388
N18-N19	1.417
C17:N20	1.351
N20:C21	1.386
C21-Cl22	1.704
C12-C3	1.533
C21:C15	1.363
C1-H23	1.086
C1-H24	1.093
C1-H25	1.095
C3-H26	1.098
C4-H27	1.087
C4-H28	1.096
C6-H29	1.089
C7-H30	1.091
C7-H31	1.090
C7-H32	1.089
C8-H33	1.089
C8-H34	1.090
C8-H35	1.089
C9-H36	1.098
C10-H37	1.090
C10-H38	1.089
C10-H39	1.088
C12-H40	1.091
C13-H41	1.094
O14-H42	0.980
N18-H43	1.010
N19-H44	1.014
N19-H45	1.009
N20-H46	1.004

angle	value (degrees)
C1-O2-C3	112.7
O2-C3-C4	111.6
O2-C3-C12	107.7
C4-C3-C12	112.1
C3-C4-N5	108.9
C4-N5-C6	114.3
C4-N5-C9	110.0
C6-N5-C9	114.2
N5-C6-C7	113.9
N5-C6-C8	110.0
C7-C6-C8	111.7
N5-C9-C10	113.4
N5-C9-S11	108.9
C10-C9-S11	110.1

## CO[C@@H]1CN(C(C)C)[C@H](C)S[C@@H]1[C@H](O)c1nc(NN)[nH]c1Cl

bond	length (Å)
C1-O2	1.410
O2-C3	1.416
C3-C4	1.525
C4-N5	1.452
N5-C6	1.473
C6-C7	1.529
C6-C8	1.523
N5-C9	1.458
C9-C10	1.520
C9-S11	1.820
S11-C12	1.809
C12-C13	1.538
C13-O14	1.406
C13-C15	1.499
C15:N16	1.393
N16:C17	1.306
C17-N18	1.389
N18-N19	1.419
C17:N20	1.358
N20:C21	1.389
C21-Cl22	1.703
C12-C3	1.520
C21:C15	1.359
C1-H23	1.092
C1-H24	1.095
C1-H25	1.086
C3-H26	1.100
C4-H27	1.088
C4-H28	1.104
C6-H29	1.088
C7-H30	1.090
C7-H31	1.091
C7-H32	1.090
C8-H33	1.089
C8-H34	1.090
C8-H35	1.090
C9-H36	1.102
C10-H37	1.089
C10-H38	1.089
C10-H39	1.088
C12-H40	1.093
C13-H41	1.092
O14-H42	0.966
N18-H43	1.008
N19-H44	1.016
N19-H45	1.011
N20-H46	1.004

angle	value (degrees)
C1-O2-C3	113.8
O2-C3-C4	114.0
O2-C3-C12	108.2
C4-C3-C12	111.4
C3-C4-N5	113.7
C4-N5-C6	112.9
C4-N5-C9	110.3
C6-N5-C9	114.6
N5-C6-C7	114.4
N5-C6-C8	110.8
C7-C6-C8	111.0
N5-C9-C10	113.8
N5-C9-S11	110.2
C10-C9-S11	105.4

## CN(c1ncc[nH]1)[Si](C)(C)C

bond	length (Å)
C1-N2	1.450
N2-C3	1.374
C3:N4	1.315
N4:C5	1.382
C5:C6	1.360
C6:N7	1.388
N2-Si8	1.762
Si8-C9	1.859
Si8-C10	1.868
Si8-C11	1.859
N7:C3	1.364
C1-H12	1.084
C1-H13	1.094
C1-H14	1.095
C5-H15	1.075
C6-H16	1.073
N7-H17	1.001
C9-H18	1.091
C9-H19	1.092
C9-H20	1.089
C10-H21	1.092
C10-H22	1.091
C10-H23	1.091
C11-H24	1.088
C11-H25	1.091
C11-H26	1.092

angle	value (degrees)
C1-N2-C3	115.9
C1-N2-Si8	125.3
C3-N2-Si8	118.8
N2-C3-N4	124.8
N2-C3-N7	123.5
N4-C3-N7	111.7
C3-N4-C5	105.2
N4-C5-C6	111.0
C5-C6-N7	105.1
C6-N7-C3	107.1
N2-Si8-C9	110.5
N2-Si8-C10	106.2
N2-Si8-C11	110.6
C9-Si8-C10	109.3

## C=C(C)c1cn(C(F)(F)F)cc1[C@@](C)(Cl)CBr

bond	length (Å)
C1=C2	1.336
C2-C3	1.502
C2-C4	1.485
C4:C5	1.366
C5:N6	1.381
N6-C7	1.408
C7-F8	1.335
C7-F9	1.327
C7-F10	1.327
N6:C11	1.376
C11:C12	1.369
C12-C13	1.496
C13-C14	1.518
C13-Cl15	1.828
C13-C16	1.524
C16-Br17	1.945
C12:C4	1.443
C1-H18	1.082
C1-H19	1.082
C3-H20	1.091
C3-H21	1.088
C3-H22	1.089
C5-H23	1.075
C11-H24	1.074
C14-H25	1.089
C14-H26	1.087
C14-H27	1.088
C16-H28	1.085
C16-H29	1.083

angle	value (degrees)
C1-C2-C3	122.6
C1-C2-C4	120.5
C3-C2-C4	116.9
C2-C4-C5	123.2
C2-C4-C12	130.0
C5-C4-C12	106.9
C4-C5-N6	108.4
C5-N6-C7	124.8
C5-N6-C11	109.3
C7-N6-C11	124.9
N6-C7-F8	112.5
N6-C7-F9	110.2
N6-C7-F10	110.3
F8-C7-F9	107.2

## [SiH3]/N=C/C=C\Oc1ccccc1

bond	length (Å)
Si1-N2	1.734
N2=C3	1.277
C3-C4	1.454
C4=C5	1.339
C5-O6	1.359
O6-C7	1.378
C7:C8	1.389
C8:C9	1.388
C9:C10	1.393
C10:C11	1.388
C11:C12	1.393
C12:C7	1.389
Si1-H13	1.473
Si1-H14	1.473
Si1-H15	1.484
C3-H16	1.097
C4-H17	1.080
C5-H18	1.083
C8-H19	1.080
C9-H20	1.080
C10-H21	1.080
C11-H22	1.081
C12-H23	1.080

angle	value (degrees)
Si1-N2-C3	122.1
N2-C3-C4	121.5
C3-C4-C5	123.9
C4-C5-O6	121.9
C5-O6-C7	117.2
O6-C7-C8	116.5
O6-C7-C12	122.3
C8-C7-C12	121.1
C7-C8-C9	119.2
C8-C9-C10	120.4
C9-C10-C11	119.6
C10-C11-C12	120.6
C11-C12-C7	119.0